Calculated geometry and vibrations of CP(C)/C=C\[C@H]1C[C@H]1S(C)(=O)=O, C8H15O2PS (isolated molecules, Å, at the energy minimum)

27
CP(C)/C=C\[C@H]1C[C@H]1S(C)(=O)=O
C -0.2383 -3.6006 1.3740
H 0.9699 1.9890 0.5667
H -2.5976 1.2928 -1.6290
H 1.2160 3.7545 0.3965
C -0.4325 1.4303 -1.9648
H 2.5476 -1.0641 1.4172
O -1.4694 3.0853 -0.2487
S -0.3399 2.9701 -1.1276
H 1.9634 2.6411 -0.7815
H 1.6181 -1.8353 2.7188
C -1.7801 0.7962 -2.1313
H -1.1767 -3.8251 0.8698
H -0.2411 -0.7204 -1.6644
C 1.9875 -1.9543 1.6990
P 0.6168 -2.2266 0.5032
H 0.2718 1.3820 -2.7828
C -0.7637 0.1294 -1.2480
H -0.7177 -0.8052 2.0806
C -0.9808 0.0717 0.2112
H -0.4449 -3.3510 2.4160
C -0.4661 -0.8629 1.0235
O -0.0927 3.9822 -2.1109
H 2.6656 -2.8067 1.6653
H -2.0042 0.3584 -3.0910
H -1.6076 0.8509 0.6290
H 0.3880 -4.4917 1.3412
C 1.1087 2.8101 -0.1322

Harmonic vibrations (cm^-1): 17, 36, 67, 93, 121, 169, 198, 205, 210, 218, 230, 258, 279, 294, 320, 360, 403, 482, 517, 552, 587, 683, 689, 717, 725, 766, 792, 832, 844, 860, 892, 926, 930, 968, 970, 978, 1009, 1018, 1075, 1088, 1124, 1153, 1179, 1208, 1267, 1315, 1328, 1337, 1342, 1354, 1378, 1422, 1461, 1465, 1466, 1468, 1477, 1481, 1487, 1658, 3024, 3027, 3056, 3104, 3113, 3113, 3127, 3130, 3152, 3165, 3168, 3169, 3180, 3190, 3251
Zero-point energy: 138.3 kcal/mol
Entropy at 298.15 K (vibrations below 60 cm^-1 counted as 60): 503.4 J/(mol K)
Rotational constants (GHz): 1.586, 0.331, 0.307